Reaction enthalpies from bond strengths (computed, gas phase, 298.15 K, bond dissociation enthalpies in kcal/mol, machine-learned potential, ±0.6 kcal/mol)

CCOc1cccc(OCC)n1 + water, O → CCOO + CCOc1ccccn1: ΔH 70.9 kcal/mol
  broken: O-C in CCOc1cccc(OCC)n1 104.3, O-H in water, O 118.6
  formed: O-O in CCOO 44.1, C-H in CCOc1ccccn1 107.9

CCOc1ccccc1C#Cn1ncc(P(C)C)n1 + chlorine, ClCl → hydrogen chloride, Cl + CC(Cl)Oc1ccccc1C#Cn1ncc(P(C)C)n1: ΔH -33.0 kcal/mol
  broken: H-C in CCOc1ccccc1C#Cn1ncc(P(C)C)n1 96.5, Cl-Cl in chlorine, ClCl 57.8
  formed: H-Cl in hydrogen chloride, Cl 103.0, C-Cl in CC(Cl)Oc1ccccc1C#Cn1ncc(P(C)C)n1 84.3